# Calculated electron affinities of radicals (gas phase, 298.15 K, machine-learned potential, ±0.6 kcal/mol)

| radical | anion | electron affinity (kcal/mol) |
| --- | --- | --- |
| [O]C(=O)CC(=O)c1cccc(CO)c1 | O=C([O-])CC(=O)c1cccc(CO)c1 | 90.6 |
| O=C(O)[CH]C(=O)c1cccc(CO)c1 | O=C(O)[CH-]C(=O)c1cccc(CO)c1 | 80.1 |
| [O]Cc1cccc(C(=O)CC(=O)O)c1 | O=C(O)CC(=O)c1cccc(C[O-])c1 | 64.0 |
| C=CC(C)OC(=O)[CH]COC | C=CC(C)OC(=O)[CH-]COC | 47.2 |
| CN([CH]S(C)(=O)=O)C(=O)CC#N | CN([CH-]S(C)(=O)=O)C(=O)CC#N | 65.1 |
| [CH2]S(=O)(=O)CN(C)C(=O)CC#N | [CH2-]S(=O)(=O)CN(C)C(=O)CC#N | 68.0 |
| CN(CS(C)(=O)=O)C(=O)[CH]C#N | CN(CS(C)(=O)=O)C(=O)[CH-]C#N | 74.4 |
| [C]#CN1CC(c2ccccc2)CC1=O | [C-]#CN1CC(c2ccccc2)CC1=O | 66.2 |
| C#CN1CC(c2ccccc2)[CH]C1=O | C#CN1CC(c2ccccc2)[CH-]C1=O | 48.7 |